Calculated acidities (isolated molecules, 298.15 K, ±1.8 kJ/mol)

**CC(=O)SCCF**

ion formed	atom	deprotonation enthalpy (kJ/mol)
[CH2-]C(=O)SCCF	C	1489.5

**CC(=O)SCCO**

ion formed	atom	deprotonation enthalpy (kJ/mol)
[CH2-]C(=O)SCCO	C	1474.7
CC(=O)SCC[O-]	O	1541.7

**CC(=O)SCCl**

ion formed	atom	deprotonation enthalpy (kJ/mol)
[CH2-]C(=O)SCCl	C	1475.2